Reaction thermochemistry, computed (gas phase, 298.15 K, ±0.6 kcal/mol)

reaction: type | ΔH (kcal/mol)
C=CCC(N)CCC + bromine, BrBr = CCCC(N)CC(Br)CBr: addition of bromine to the C=C bond | -27.2
C=CCC(N)CCC + chlorine, ClCl = C=CCC(N)CC(C)Cl + hydrogen chloride, Cl: chlorination of a saturated carbon | -31.5